**Conformers, computed (gas phase, atoms numbered as in the SMILES, hydrogens last, from a machine-learned potential, ±0.004 eV)**

**FC(F)c1nc(C(F)F)n(/C=N\c2ccccc2)n1**

conformer: shape, ΔE (eV)
- 1: F1-C2-C4-N5 -61°; N5-C6-C7-F8 -25°; C6-N10-C11-N12 44°; C11-N12-C13-C14 53°, 0.000
- 2: F1-C2-C4-N5 59°; N5-C6-C7-F8 -121°; C6-N10-C11-N12 180°; C11-N12-C13-C14 -92°, 0.002
- 3: F1-C2-C4-N5 -121°; N5-C6-C7-F8 -121°; C6-N10-C11-N12 180°; C11-N12-C13-C14 -92°, 0.058
- 4: F1-C2-C4-N5 -57°; N5-C6-C7-F8 -60°; C6-N10-C11-N12 -48°; C11-N12-C13-C14 134°, 0.087

**CC(=O)Nc1cc(OC(C)=O)oc1N(C)C**

- 1: C1-C2-N4-C5 179°; C2-N4-C5-C6 -2°; C6-C7-O8-C9 -106°; C7-O8-C9-C10 180°; O12-C13-N14-C15 -65°, 0.000
- 2: C1-C2-N4-C5 -178°; C2-N4-C5-C6 0°; C6-C7-O8-C9 2°; C7-O8-C9-C10 179°; O12-C13-N14-C15 -64°, 0.036
- 3: C1-C2-N4-C5 177°; C2-N4-C5-C6 -2°; C6-C7-O8-C9 -4°; C7-O8-C9-C10 179°; O12-C13-N14-C15 -64°, 0.039
- 4: C1-C2-N4-C5 -172°; C2-N4-C5-C6 117°; C6-C7-O8-C9 2°; C7-O8-C9-C10 -178°; O12-C13-N14-C15 -70°, 0.110